**Computed conformers of N#CCC/C(=N/O)C(=O)O (isolated molecules, atoms numbered as in the SMILES, hydrogens last, ±0.004 eV)**

| conformer | shape | relative energy (eV) |
| --- | --- | --- |
| 1 | C2-C3-C4-C5 61°; C3-C4-C5-N6 -111°; C5-N6-O7-H15 -175°; C4-C5-C8-O9 5°; C5-C8-O10-H16 -2°; hydrogen bond O10-H···O7 1.73 Å | 0.000 |
| 2 | C2-C3-C4-C5 -180°; C3-C4-C5-N6 -1°; C5-N6-O7-H15 179°; C4-C5-C8-O9 -1°; C5-C8-O10-H16 1°; hydrogen bond O10-H···O7 1.73 Å | 0.046 |
| 3 | C2-C3-C4-C5 -179°; C3-C4-C5-N6 -2°; C5-N6-O7-H15 179°; C4-C5-C8-O9 69°; C5-C8-O10-H16 180° | 0.101 |
| 4 | C2-C3-C4-C5 -178°; C3-C4-C5-N6 -104°; C5-N6-O7-H15 -180°; C4-C5-C8-O9 -64°; C5-C8-O10-H16 -179° | 0.105 |